Distorted molecules: computed forces (eV/Å, ±0.009) and positions (Å); atoms in the order of the SMILES, hydrogens last

# CC(=O)ON[C@H](C(=O)O)C1CC1

Energy above the relaxed shape: 4.271 eV

{"atoms": ["C", "C", "O", "O", "N", "C", "C", "O", "O", "C", "C", "C", "H", "H", "H", "H", "H", "H", "H", "H", "H", "H", "H"],
 "forces": [[-3.562, 7.013, 3.541], [-3.681, -7.849, -3.415], [0.414, 3.638, 1.848], [0.451, 3.105, 1.027], [5.053, -0.049, -1.237], [-7.36, 0.191, 0.426], [0.995, 4.875, -9.968], [-1.499, -1.308, 5.011], [1.805, -5.441, 3.715], [2.458, 2.501, 2.641], [7.126, 0.309, 4.948], [-2.678, -1.944, -4.413], [2.743, -1.395, -0.578], [0.939, -4.323, 1.034], [0.19, 0.664, -3.638], [-1.16, 0.222, 0.739], [2.86, -1.108, 0.981], [0.737, 0.358, -0.947], [-0.654, -0.404, -0.585], [-8.325, 0.579, -0.908], [-0.233, -1.121, -1.715], [3.088, 1.441, 0.559], [0.291, 0.046, 0.934]],
 "positions": [[-2.998, -2.102, -0.358], [-1.976, -1.081, 0.356], [-2.274, -0.169, 0.989], [-0.83, -1.811, 0.232], [0.145, -0.96, 0.757], [0.721, 0.006, -0.299], [1.475, -0.735, -1.233], [1.68, -0.295, -2.461], [2.139, -1.699, -0.878], [1.44, 1.058, 0.333], [0.718, 2.249, 0.914], [1.554, 2.484, -0.194], [-4.111, -1.734, -0.007], [-2.785, -3.053, -0.225], [-3.001, -1.871, -1.335], [-0.104, -0.418, 1.548], [-0.302, 0.491, -0.844], [1.763, -1.998, 0.01], [2.325, 0.82, 0.955], [-0.203, 2.368, 0.881], [1.062, 2.682, 1.934], [2.403, 3.014, -0.237], [1.042, 2.566, -1.185]]}

Bond to hydrogen, length, relaxed length, force on H away from its neighbour:
C1–H13 1.224 1.083 -3.080
C1–H14 0.984 1.086 4.523
C1–H15 1.004 1.090 3.693
N5–H16 0.991 1.020 1.003
C6–H17 1.256 1.092 -3.182
O9–H18 1.010 0.972 -1.213
C10–H19 1.108 1.082 -0.764
C11–H20 0.929 1.080 8.358
C11–H21 1.160 1.078 -1.995
C12–H22 1.002 1.079 3.355
C12–H23 1.118 1.080 -0.957

# CS(=O)(=O)[C@H](Cl)CCN

Energy above the relaxed shape: 0.372 eV

{"atoms": ["C", "S", "O", "O", "C", "Cl", "C", "C", "N", "H", "H", "H", "H", "H", "H", "H", "H", "H", "H"],
 "forces": [[-0.017, -0.023, -0.023], [-0.044, 0.061, -0.035], [0.022, -0.028, 0.039], [0.006, -0.011, -0.018], [-0.031, 0.018, -0.071], [0.004, -0.012, 0.01], [-3.419, 2.056, -4.674], [-0.059, 0.049, -0.084], [-0.023, -0.031, -0.008], [0.011, -0.005, 0.007], [-0.003, 0.011, 0.02], [0.008, 0.001, -0.002], [-0.007, 0.026, -0.013], [3.596, -2.166, 4.893], [-0.058, 0.036, -0.057], [0.011, -0.002, -0.008], [0.004, -0.005, 0.002], [-0.002, -0.002, -0.007], [0.001, 0.023, 0.029]],
 "positions": [[1.986, 2.217, -0.59], [1.754, 0.478, -0.41], [2.667, -0.008, 0.578], [1.729, -0.109, -1.719], [0.074, 0.311, 0.211], [-0.129, 1.265, 1.696], [-0.219, -1.16, 0.442], [-1.696, -1.404, 0.714], [-2.495, -0.929, -0.413], [1.203, 2.615, -1.231], [1.984, 2.688, 0.386], [2.956, 2.323, -1.07], [-0.592, 0.725, -0.541], [0.318, -1.48, 1.167], [0.08, -1.698, -0.461], [-1.999, -0.847, 1.6], [-1.833, -2.466, 0.934], [-3.478, -0.93, -0.179], [-2.384, -1.544, -1.21]]}

Bond to hydrogen, length, relaxed length, force on H away from its neighbour:
C1–H10 1.087 1.087 -0.014
C1–H11 1.084 1.084 0.023
C1–H12 1.087 1.087 0.008
C5–H13 1.086 1.086 0.023
C7–H14 0.957 1.088 6.447
C7–H15 1.093 1.093 0.014
C8–H16 1.090 1.090 -0.011
C8–H17 1.093 1.093 0.005
N9–H18 1.010 1.010 0.000
N9–H19 1.013 1.013 -0.037